**Bond lengths and angles (calculated, gas phase, atoms numbered as in the SMILES, hydrogens last)**

C#C[C@H]1C[C@H]1N(C)C

| bond | length (Å) |
| --- | --- |
| C1#C2 | 1.206 |
| C2-C3 | 1.437 |
| C3-C4 | 1.516 |
| C4-C5 | 1.492 |
| C5-N6 | 1.426 |
| N6-C7 | 1.452 |
| N6-C8 | 1.453 |
| C5-C3 | 1.513 |

| angle | value (degrees) |
| --- | --- |
| C1-C2-C3 | 178.8 |
| C2-C3-C4 | 119.7 |
| C2-C3-C5 | 120.3 |
| C4-C3-C5 | 59.0 |
| C3-C4-C5 | 60.4 |
| C4-C5-N6 | 117.9 |
| C4-C5-C3 | 60.6 |
| N6-C5-C3 | 118.4 |
| C5-N6-C7 | 110.7 |
| C5-N6-C8 | 110.8 |
| C7-N6-C8 | 111.1 |

C#C[C@H]1C[C@@H]1P(C)C

| bond | length (Å) |
| --- | --- |
| C1#C2 | 1.206 |
| C2-C3 | 1.438 |
| C3-C4 | 1.505 |
| C4-C5 | 1.504 |
| C5-P6 | 1.815 |
| P6-C7 | 1.836 |
| P6-C8 | 1.836 |
| C5-C3 | 1.519 |

| angle | value (degrees) |
| --- | --- |
| C1-C2-C3 | 179.2 |
| C2-C3-C4 | 119.3 |
| C2-C3-C5 | 118.7 |
| C4-C3-C5 | 59.6 |
| C3-C4-C5 | 60.6 |
| C4-C5-P6 | 118.8 |
| C4-C5-C3 | 59.7 |
| P6-C5-C3 | 117.5 |
| C5-P6-C7 | 99.2 |
| C5-P6-C8 | 99.1 |
| C7-P6-C8 | 99.3 |

C#C[C@H]1C[C@H]1[S@@](C)=O

| bond | length (Å) |
| --- | --- |
| C1#C2 | 1.206 |
| C2-C3 | 1.440 |
| C3-C4 | 1.509 |
| C4-C5 | 1.495 |
| C5-S6 | 1.782 |
| S6-C7 | 1.795 |
| S6=O8 | 1.481 |
| C5-C3 | 1.515 |

| angle | value (degrees) |
| --- | --- |
| C1-C2-C3 | 179.3 |
| C2-C3-C4 | 120.1 |
| C2-C3-C5 | 120.2 |
| C4-C3-C5 | 59.2 |
| C3-C4-C5 | 60.6 |
| C4-C5-S6 | 117.1 |
| C4-C5-C3 | 60.2 |
| S6-C5-C3 | 119.6 |
| C5-S6-C7 | 95.9 |
| C5-S6-O8 | 106.5 |
| C7-S6-O8 | 106.7 |

C#C[C@H]1C[C@@H]1[S@@](C)=O

| bond | length (Å) |
| --- | --- |
| C1#C2 | 1.206 |
| C2-C3 | 1.437 |
| C3-C4 | 1.510 |
| C4-C5 | 1.493 |
| C5-S6 | 1.789 |
| S6-C7 | 1.794 |
| S6=O8 | 1.484 |
| C5-C3 | 1.509 |

| angle | value (degrees) |
| --- | --- |
| C1-C2-C3 | 179.4 |
| C2-C3-C4 | 120.5 |
| C2-C3-C5 | 118.5 |
| C4-C3-C5 | 59.3 |
| C3-C4-C5 | 60.3 |
| C4-C5-S6 | 116.7 |
| C4-C5-C3 | 60.4 |
| S6-C5-C3 | 117.1 |
| C5-S6-C7 | 96.1 |
| C5-S6-O8 | 105.9 |
| C7-S6-O8 | 106.6 |

C#CC[C@H]1C[C@H]1B(O)O

| bond | length (Å) |
| --- | --- |
| C1#C2 | 1.205 |
| C2-C3 | 1.463 |
| C3-C4 | 1.512 |
| C4-C5 | 1.484 |
| C5-C6 | 1.524 |
| C6-B7 | 1.552 |
| B7-O8 | 1.370 |
| B7-O9 | 1.365 |
| C6-C4 | 1.524 |

| angle | value (degrees) |
| --- | --- |
| C1-C2-C3 | 178.7 |
| C2-C3-C4 | 111.3 |
| C3-C4-C5 | 120.5 |
| C3-C4-C6 | 121.3 |
| C5-C4-C6 | 60.9 |
| C4-C5-C6 | 60.9 |
| C5-C6-B7 | 120.0 |
| C5-C6-C4 | 58.2 |
| B7-C6-C4 | 123.0 |
| C6-B7-O8 | 122.8 |
| C6-B7-O9 | 120.2 |
| O8-B7-O9 | 116.9 |

C#CC[C@H]1C[C@H]1C#N

| bond | length (Å) |
| --- | --- |
| C1#C2 | 1.205 |
| C2-C3 | 1.462 |
| C3-C4 | 1.510 |
| C4-C5 | 1.491 |
| C5-C6 | 1.515 |
| C6-C7 | 1.438 |
| C7#N8 | 1.157 |
| C6-C4 | 1.514 |

| angle | value (degrees) |
| --- | --- |
| C1-C2-C3 | 178.7 |
| C2-C3-C4 | 111.4 |
| C3-C4-C5 | 119.8 |
| C3-C4-C6 | 119.7 |
| C5-C4-C6 | 60.6 |
| C4-C5-C6 | 60.5 |
| C5-C6-C7 | 118.7 |
| C5-C6-C4 | 58.9 |
| C7-C6-C4 | 118.8 |
| C6-C7-N8 | 178.8 |